Calculated positions (Å), a relaxed molecule. Atoms in the order of the SMILES, hydrogens last

## C=CN[C@@H]([SiH3])C=C

Bonds of each atom but hydrogen, with their lengths:
C1: C2 1.34, H8 1.08, H9 1.08
C2: C1 1.34, N3 1.39, H10 1.09
N3: C2 1.39, C4 1.45, H11 1.00
C4: N3 1.45, Si5 1.89, C6 1.50, H12 1.10
Si5: C4 1.89, H13 1.47, H14 1.47, H15 1.47
C6: C4 1.50, C7 1.33, H16 1.09
C7: C6 1.33, H17 1.08, H18 1.09

Double bonds: C1=C2, C6=C7

18
C=CN[C@@H]([SiH3])C=C
C -1.74 1.82 0.24
C -0.41 1.89 0.38
N 0.53 0.97 -0.06
C 0.12 -0.32 -0.59
Si 1.58 -1.02 -1.57
C -0.39 -1.32 0.41
C -0.34 -1.18 1.73
H -2.23 0.96 -0.18
H -2.34 2.65 0.58
H 0.05 2.76 0.85
H 1.41 0.98 0.42
H -0.67 -0.14 -1.33
H 1.82 -0.22 -2.78
H 2.77 -0.97 -0.70
H 1.31 -2.42 -1.94
H -0.80 -2.23 -0.02
H -0.71 -1.95 2.39
H 0.05 -0.27 2.19